Computed geometry (isolated molecules, Å, at the energy minimum):

17
C5H8ClNO2
H 2.6500 0.7641 -0.4175
C 0.6418 0.1227 -1.1275
H -1.8598 -1.9412 1.9870
C 0.4692 1.2261 -2.1212
H 0.1365 -0.8064 -1.3599
C 1.8662 0.0317 -0.2892
H -2.0160 -0.4410 2.9158
H -3.1754 -0.7959 1.6047
H 2.1770 -0.9459 0.0510
H 0.9805 2.1221 -1.7827
C -2.1488 -0.8950 1.9377
O 0.4675 -0.7664 2.1503
H -0.5800 1.4465 -2.2934
N 0.6263 0.5497 0.2644
O -1.3634 -0.2055 0.9593
C -0.0475 -0.2178 1.2109
Cl 1.1761 0.7524 -3.6899
SMILES: COC(=O)N1C[C@@H]1CCl

16
C4H8N2O2
C -1.5010 -0.0776 0.3927
H 2.7439 -1.5056 -0.0203
O 1.0916 -0.4061 -1.7152
H 3.2892 -0.3531 1.2301
H -1.1806 -1.0457 0.7549
H -2.3765 0.7900 -1.4447
H 3.3313 0.0950 -0.4973
C 0.7289 0.0450 -0.6580
N -0.5000 0.6470 -0.4111
N -2.3238 0.6188 1.3098
H -2.5939 1.5169 0.9332
O 1.4849 0.0784 0.4498
C 2.7983 -0.4596 0.2698
C -1.6674 0.0658 -1.0690
H -1.4936 -0.7938 -1.7015
H -1.8313 0.7845 2.1770
SMILES: COC(=O)N1C[C@@H]1N

22
C6H12NO2P
C 0.3296 1.1067 0.5137
H 1.4838 -1.8671 -3.1213
H 0.4135 0.5333 2.6717
C 1.4647 -1.0118 -0.0320
H -1.9457 1.1221 2.7080
H -2.9822 1.1102 -1.2136
C -1.9166 0.9358 -1.0691
H -1.3887 1.3328 -1.9354
H -1.7250 -0.1350 -0.9960
C -2.1862 0.7704 1.7062
C 1.9402 -1.8706 -2.1384
H -1.9067 -0.2784 1.6044
O 1.0618 -1.1049 -1.3077
H 2.0278 -2.8849 -1.7584
H 1.0178 1.5536 -0.1977
H -3.2628 0.8700 1.5711
H 2.9266 -1.4155 -2.1709
N 0.5079 -0.3370 0.7200
C 0.9743 0.5710 1.7492
H 2.0453 0.6796 1.8511
O 2.4808 -1.4933 0.4005
P -1.3603 1.8128 0.4446
SMILES: COC(=O)N1C[C@@H]1P(C)C

28
C11H13NO3
C -2.1932 -0.9510 -4.3017
C 3.7057 2.2369 2.8120
N -2.0906 -0.8047 -0.7598
H -1.5532 1.1130 0.8453
C 1.4057 -0.4943 0.6335
C 0.0512 -0.2554 0.4536
H -2.3444 -2.8000 0.0364
O -3.4819 -1.9108 -2.2273
H 1.8544 -1.3828 0.2076
H 4.2362 2.2046 1.8591
H -1.4867 -0.4481 -4.9516
H 3.2592 0.1730 1.4747
O 2.3238 2.4642 2.6208
H -2.3772 -1.4325 1.2649
H -0.2406 -1.9089 -0.9325
H 3.8821 1.3073 3.3559
H 4.0679 3.0736 3.3994
C -2.0531 -1.7918 0.2987
C 2.2092 0.3889 1.3549
C -0.7847 -1.2397 -0.2761
H -0.1380 2.6927 2.1397
H -3.1992 -0.5731 -4.4633
C 0.2797 1.7902 1.7171
C -2.5254 -1.2089 -2.0174
C -0.5036 0.9044 1.0020
C 1.6412 1.5346 1.9012
O -1.7611 -0.6581 -2.9697
H -2.1834 -2.0233 -4.4776
SMILES: COC(=O)N1C[C@@H]1c1ccc(OC)cc1